Bonds broken and formed, computed (isolated molecules, 298.15 K, bond dissociation enthalpies in kcal/mol, ±0.5 kcal/mol):

C=CC1CCCC1C(=O)OC + hydrogen, [H][H] → methoxycarbonylcyclopentane, COC(=O)C1CCCC1 + ethylene, C=C: ΔH -5.1 kcal/mol
  broken: C-C in C=CC1CCCC1C(=O)OC 97.9, H-H in hydrogen, [H][H] 104.1
  formed: C-H in methoxycarbonylcyclopentane, COC(=O)C1CCCC1 96.6, C-H in ethylene, C=C 110.5

C=CC1CCCC1C(C)=O + water, O → CC(=O)C1CCCC1O + ethylene, C=C: ΔH 11.3 kcal/mol
  broken: C-C in C=CC1CCCC1C(C)=O 98.5, O-H in water, O 118.6
  formed: C-O in CC(=O)C1CCCC1O 95.3, C-H in ethylene, C=C 110.5